Electron affinities of radicals, calculated (gas phase, 298.15 K, from a machine-learned potential, ±2 kJ/mol):

| radical | anion | electron affinity (kJ/mol) |
| --- | --- | --- |
| C=CC1CC(C[NH])CO1 | C=CC1CC(C[NH-])CO1 | 97.7 |
| C=CC1C[C](C=O)CO1 | C=CC1C[C-](C=O)CO1 | 181.6 |
| C=CC1CC(C[O])CO1 | C=CC1CC(C[O-])CO1 | 206.2 |